# Electron affinities of radicals, computed (gas phase, 298.15 K, ±0.7 kcal/mol)

radical: anion | electron affinity (kcal/mol)
[NH]S(=O)(=O)c1n[nH]c(S(=O)(=O)Nc2nsc(C(F)F)n2)n1: [NH-]S(=O)(=O)c1n[nH]c(S(=O)(=O)Nc2nsc(C(F)F)n2)n1 | 95.9
NS(=O)(=O)C1=N[N]C(S(=O)(=O)Nc2nsc(C(F)F)n2)=N1: NS(=O)(=O)c1n[n-]c(S(=O)(=O)Nc2nsc(C(F)F)n2)n1 | 122.3
NS(=O)(=O)c1n[nH]c(S(=O)(=O)[N]c2nsc(C(F)F)n2)n1: NS(=O)(=O)c1n[nH]c(S(=O)(=O)[N-]c2nsc(C(F)F)n2)n1 | 104.4
[NH]S(=O)(=O)c1nc(OC(F)(F)F)nnc1OC(F)(F)F: [NH-]S(=O)(=O)c1nc(OC(F)(F)F)nnc1OC(F)(F)F | 100.6
[NH]S(=O)(=O)c1nc[nH]n1: [NH-]S(=O)(=O)c1nc[nH]n1 | 78.4
NS(=O)(=O)C1=N[N]C=N1: NS(=O)(=O)c1nc[n-]n1 | 101.2
[NH]S(=O)(=O)c1ncc[nH]1: [NH-]S(=O)(=O)c1ncc[nH]1 | 84.5
NS(=O)(=O)C1=NC=C[N]1: NS(=O)(=O)c1ncc[n-]1 | 83.6
[NH]S(=O)(=O)c1nccnc1S(=O)(=O)c1cccc2c1CCCC2: [NH-]S(=O)(=O)c1nccnc1S(=O)(=O)c1cccc2c1CCCC2 | 88.9